Enthalpies of homolysis (calculated, isolated molecules, 298.15 K, ±0.02 eV):

**C#Cc1ccncc1N**

bond: radicals formed | enthalpy of homolysis (eV)
N-H: C#Cc1ccncc1[NH] + hydrogen atom ([H]) | 3.983
C-H: C#Cc1ccn[c]c1N + hydrogen atom ([H]) | 4.615
C-N: C#Cc1[c]cncc1 + amino radical ([NH2]) | 4.669
C-H: C#Cc1c[c]ncc1N + hydrogen atom ([H]) | 4.719
C-H: C#Cc1[c]cncc1N + hydrogen atom ([H]) | 4.944
C-H: [C]#Cc1ccncc1N + hydrogen atom ([H]) | 5.520
C-C: [C]#C + Nc1[c]ccnc1 | 6.119

**CSC1CCN(F)CC1**

F-N: CSC1CC[N]CC1 + fluorine atom ([F]) | 3.133
C-S: C[S] + FN1CC[CH]CC1 | 3.137
C-S: methyl radical ([CH3]) + FN1CCC([S])CC1 | 3.207
C-H: CS[C]1CCN(F)CC1 + hydrogen atom ([H]) | 4.012
C-H: [CH2]SC1CCN(F)CC1 + hydrogen atom ([H]) | 4.058
C-H: CSC1C[CH]N(F)CC1 + hydrogen atom ([H]) | 4.170
C-H: CSC1[CH]CN(F)CC1 + hydrogen atom ([H]) | 4.307

**CC(=O)C(C)(C)CC=O**

C-C: C[C](C)C(C)=O + [CH2]C=O | 3.103
C-C: C[C](CC=O)C(C)=O + methyl radical ([CH3]) | 3.421
C-C: acetyl radical (C[C]=O) + C[C](C)CC=O | 3.483
C-C: [CH2]C(C)(C)C(C)=O + formyl radical ([CH]=O) | 3.667
C-C: methyl radical ([CH3]) + CC(C)([C]=O)CC=O | 3.677
C-H: CC(=O)C(C)(C)C[C]=O + hydrogen atom ([H]) | 3.896
C-H: CC(=O)C(C)(C)[CH]C=O + hydrogen atom ([H]) | 4.014
C-H: [CH2]C(=O)C(C)(C)CC=O + hydrogen atom ([H]) | 4.192
C-H: [CH2]C(C)(CC=O)C(C)=O + hydrogen atom ([H]) | 4.397

**COC(=O)c1ccc2ccc(C(=O)O)nc2c1**

C-O: methyl radical ([CH3]) + [O]C(=O)c1ccc2ccc(C(=O)O)nc2c1 | 3.857
C-H: [CH2]OC(=O)c1ccc2ccc(C(=O)O)nc2c1 + hydrogen atom ([H]) | 4.314
C-O: methoxy radical (C[O]) + O=[C]c1ccc2ccc(C(=O)O)nc2c1 | 4.393
C-C: COC(=O)c1ccc2cc[c]nc2c1 + O=[C]O | 4.402
C-C: CO[C]=O + O=C(O)c1ccc2cc[c]cc2n1 | 4.665
C-O: COC(=O)c1ccc2ccc([C]=O)nc2c1 + hydroxyl radical ([OH]) | 4.890
O-H: COC(=O)c1ccc2ccc(C([O])=O)nc2c1 + hydrogen atom ([H]) | 4.897
C-H: COC(=O)c1ccc2[c]cc(C(=O)O)nc2c1 + hydrogen atom ([H]) | 4.908
C-H: COC(=O)c1c[c]c2ccc(C(=O)O)nc2c1 + hydrogen atom ([H]) | 4.927
C-H: COC(=O)c1[c]cc2ccc(C(=O)O)nc2c1 + hydrogen atom ([H]) | 4.972
C-H: COC(=O)c1[c]c2nc(C(=O)O)ccc2cc1 + hydrogen atom ([H]) | 5.030
C-H: COC(=O)c1ccc2c[c]c(C(=O)O)nc2c1 + hydrogen atom ([H]) | 5.032

**NCCC#CCC1CC1**

C-C: [CH2]N + [CH2]C#CCC1CC1 | 3.129
C-H: NCCC#C[CH]C1CC1 + hydrogen atom ([H]) | 3.741
C-C: [CH2]C#CCCN + [CH]1CC1 | 3.797
C-N: amino radical ([NH2]) + [CH2]CC#CCC1CC1 | 3.803
C-H: NC[CH]C#CCC1CC1 + hydrogen atom ([H]) | 3.881
C-H: N[CH]CC#CCC1CC1 + hydrogen atom ([H]) | 4.011
N-H: [NH]CCC#CCC1CC1 + hydrogen atom ([H]) | 4.376
C-H: NCCC#CC[C]1CC1 + hydrogen atom ([H]) | 4.641
C-H: NCCC#CCC1[CH]C1 + hydrogen atom ([H]) | 4.722
C-C: [C]#CCCN + [CH2]C1CC1 | 5.277
C-C: [CH2]CN + [C]#CCC1CC1 | 5.459

**CSC(CO)CO**

C-S: methyl radical ([CH3]) + OCC([S])CO | 3.200
C-S: C[S] + OC[CH]CO | 3.225
C-C: CS[CH]CO + [CH2]O | 3.512
C-H: CS[C](CO)CO + hydrogen atom ([H]) | 3.978
C-H: CSC([CH]O)CO + hydrogen atom ([H]) | 4.030
C-O: [CH2]C(CO)SC + hydroxyl radical ([OH]) | 4.052
C-H: [CH2]SC(CO)CO + hydrogen atom ([H]) | 4.098
O-H: CSC(C[O])CO + hydrogen atom ([H]) | 4.610

**Nc1ccccc1Cc1ccccc1**

C-H: Nc1ccccc1[CH]c1ccccc1 + hydrogen atom ([H]) | 3.695
N-H: [NH]c1ccccc1Cc1ccccc1 + hydrogen atom ([H]) | 3.956
C-C: [CH2]c1ccccc1N + phenyl radical ([c]1ccccc1) | 3.976
C-C: Nc1[c]cccc1 + benzyl radical ([CH2]c1ccccc1) | 4.028
C-N: amino radical ([NH2]) + [c]1ccccc1Cc1ccccc1 | 4.590
C-H: Nc1ccc[c]c1Cc1ccccc1 + hydrogen atom ([H]) | 4.872
C-H: Nc1ccccc1Cc1c[c]ccc1 + hydrogen atom ([H]) | 4.876
C-H: Nc1ccccc1Cc1[c]cccc1 + hydrogen atom ([H]) | 4.882
C-H: Nc1c[c]ccc1Cc1ccccc1 + hydrogen atom ([H]) | 4.883
C-H: Nc1ccccc1Cc1cc[c]cc1 + hydrogen atom ([H]) | 4.895
C-H: Nc1[c]cccc1Cc1ccccc1 + hydrogen atom ([H]) | 4.899
C-H: Nc1cc[c]cc1Cc1ccccc1 + hydrogen atom ([H]) | 4.923

**O=C(CC(F)(F)F)OCCl**

C-Cl: [CH2]OC(=O)CC(F)(F)F + chlorine atom ([Cl]) | 3.555
C-O: [O]C(=O)CC(F)(F)F + [CH2]Cl | 3.784
C-C: [CH2]C(=O)OCCl + F[C](F)F | 4.001
C-C: O=[C]OCCl + [CH2]C(F)(F)F | 4.008
C-O: O=[C]CC(F)(F)F + [O]CCl | 4.147
C-H: O=C(CC(F)(F)F)O[CH]Cl + hydrogen atom ([H]) | 4.275
C-H: O=C([CH]C(F)(F)F)OCCl + hydrogen atom ([H]) | 4.335
C-F: O=C(C[C](F)F)OCCl + fluorine atom ([F]) | 5.473